Computed electron affinities of radicals (isolated molecules, 298.15 K, from a machine-learned potential, ±3 kJ/mol)

{"radical": "CN(C)C(CO)C1CC[N]CC1[N+](=O)[O-]", "anion": "CN(C)C(CO)C1CC[N-]CC1[N+](=O)[O-]", "electron_affinity_kj_per_mol": 167}
{"radical": "CN(C)C(C[NH])(c1nnon1)n1nnc([Si](C)(C)C)n1", "anion": "CN(C)C(C[NH-])(c1nnon1)n1nnc([Si](C)(C)C)n1", "electron_affinity_kj_per_mol": 168}
{"radical": "CN(C)C([NH])c1ccc(OC(F)(F)F)s1", "anion": "CN(C)C([NH-])c1ccc(OC(F)(F)F)s1", "electron_affinity_kj_per_mol": 175}
{"radical": "CN(C)C([N]c1cccc(O)c1)C1CCCCCCS1", "anion": "CN(C)C([N-]c1cccc(O)c1)C1CCCCCCS1", "electron_affinity_kj_per_mol": 194}
{"radical": "CN(C)C(C[O])C1CCNCC1[N+](=O)[O-]", "anion": "CN(C)C(C[O-])C1CCNCC1[N+](=O)[O-]", "electron_affinity_kj_per_mol": 220}
{"radical": "CN(C)C(Nc1cccc([O])c1)C1CCCCCCS1", "anion": "CN(C)C(Nc1cccc([O-])c1)C1CCCCCCS1", "electron_affinity_kj_per_mol": 224}
{"radical": "CN(C)C(OC(F)(F)F)C(C)(C)[CH]C(=O)c1ncn[nH]1", "anion": "CN(C)C(OC(F)(F)F)C(C)(C)[CH-]C(=O)c1ncn[nH]1", "electron_affinity_kj_per_mol": 274}
{"radical": "CN(C)C(OC(F)(F)F)C(C)(C)CC(=O)C1=NC=N[N]1", "anion": "CN(C)C(OC(F)(F)F)C(C)(C)CC(=O)c1ncn[n-]1", "electron_affinity_kj_per_mol": 385}